Conformers, computed (gas phase, atoms numbered as in the SMILES, hydrogens last, ±0.4 kJ/mol)

O=CCC(=O)O/N=C\Cc1ccccc1

conformer: shape | ΔE (kJ/mol)
1: O1-C2-C3-C4 7°; C2-C3-C4-O5 -110°; C3-C4-O6-N7 2°; C4-O6-N7-C8 -171°; N7-C8-C9-C10 -99° | 0.00
2: O1-C2-C3-C4 7°; C2-C3-C4-O5 -109°; C3-C4-O6-N7 2°; C4-O6-N7-C8 -175°; N7-C8-C9-C10 -92° | 0.09
3: O1-C2-C3-C4 -132°; C2-C3-C4-O5 0°; C3-C4-O6-N7 3°; C4-O6-N7-C8 -180°; N7-C8-C9-C10 -95° | 0.73
4: O1-C2-C3-C4 133°; C2-C3-C4-O5 -4°; C3-C4-O6-N7 -1°; C4-O6-N7-C8 -180°; N7-C8-C9-C10 -103° | 0.92
5: O1-C2-C3-C4 132°; C2-C3-C4-O5 -1°; C3-C4-O6-N7 -3°; C4-O6-N7-C8 177°; N7-C8-C9-C10 -128° | 2.00

CC(=O)N[C@H]1COCC[C@@H]1CO

1: C1-C2-N4-C5 -179°; C2-N4-C5-C6 142°; C9-C10-C11-O12 173°; C10-C11-O12-H27 84°; N4 on C5 equatorial; C11 on C10 equatorial; hydrogen bond O12-H···O3 1.93 Å | 0.00
2: C1-C2-N4-C5 172°; C2-N4-C5-C6 76°; C9-C10-C11-O12 162°; C10-C11-O12-H27 177°; N4 on C5 equatorial; C11 on C10 equatorial; hydrogen bond N4-H···O12 2.10 Å | 3.46
3: C1-C2-N4-C5 -179°; C2-N4-C5-C6 -66°; C9-C10-C11-O12 -67°; C10-C11-O12-H27 175°; N4 on C5 equatorial; C11 on C10 equatorial | 9.12
4: C1-C2-N4-C5 180°; C2-N4-C5-C6 136°; C9-C10-C11-O12 60°; C10-C11-O12-H27 75°; N4 on C5 equatorial; C11 on C10 equatorial | 10.81
5: C1-C2-N4-C5 -179°; C2-N4-C5-C6 141°; C9-C10-C11-O12 171°; C10-C11-O12-H27 66°; hydrogen bond O12-H···O3 1.88 Å | 11.46

O=[N+]([O-])c1ccc([SiH2]CCF)cc1

1: O1-N2-C4-C5 2°; C6-C7-Si8-C9 78°; C7-Si8-C9-C10 -47°; Si8-C9-C10-F11 -51° | 0.00
2: O1-N2-C4-C5 179°; C6-C7-Si8-C9 108°; C7-Si8-C9-C10 87°; Si8-C9-C10-F11 -52° | 2.22
3: O1-N2-C4-C5 0°; C6-C7-Si8-C9 -108°; C7-Si8-C9-C10 60°; Si8-C9-C10-F11 -180° | 2.34
4: O1-N2-C4-C5 -180°; C6-C7-Si8-C9 -90°; C7-Si8-C9-C10 180°; Si8-C9-C10-F11 180° | 3.69

C#CC[C@H]1C(=O)N[C@H]1c1ccco1

1: C2-C3-C4-C5 -173°; N7-C8-C9-C10 22° | 0.00
2: C2-C3-C4-C5 -171°; N7-C8-C9-C10 -135° | 0.72
3: C2-C3-C4-C5 77°; N7-C8-C9-C10 9° | 5.69
4: C2-C3-C4-C5 83°; N7-C8-C9-C10 -142° | 7.60

C#CC[C@H]1C(=O)N[C@@H]1c1ccco1

1: C2-C3-C4-C5 -55°; N7-C8-C9-C10 127° | 0.00
2: C2-C3-C4-C5 -168°; N7-C8-C9-C10 128° | 0.29
3: C2-C3-C4-C5 -168°; N7-C8-C9-C10 130° | 0.32
4: C2-C3-C4-C5 -53°; N7-C8-C9-C10 -12° | 0.81
5: C2-C3-C4-C5 -170°; N7-C8-C9-C10 -119° | 3.48

SCBr

1: H4-S1-C2-Br3 69° | 0.00
2: H4-S1-C2-Br3 180° | 8.64